Reaction energies (calculated, isolated molecules, 298.15 K, from a machine-learned potential, ±0.7 kcal/mol)

reaction                                                                ΔH (kcal/mol)  Gibbs energy of reaction (kcal/mol)  log10 K
CSc1ccccc1C(N)=O + O[N+](=O)[O-] -> CSc1c(C(N)=O)cccc1[N+](=O)[O-] + O  -24.4          -23.1                                16.9
CSc1ccccc1C(N)=O + O -> CSc1ccccc1C(=O)O + N                            3.1            3.3                                  -2.4
CSc1ccccc1C(N)=O + C -> CSc1ccccc1C + NC=O                              7.8            4.4                                  -3.2
CSc1ccccc1C(N)=O + O[N+](=O)[O-] -> CSc1cc([N+](=O)[O-])ccc1C(N)=O + O  -28.9          -27.6                                20.2
CSc1ccccc1C(N)=O + ClCl -> CSc1c(Cl)cccc1C(N)=O + Cl                    -26.6          -26.2                                19.2
CSc1ccccc1C(N)=O + ClCl -> CSc1cc(Cl)ccc1C(N)=O + Cl                    -29.0          -28.6                                21.0
CSc1ccccc1C(N)=O + OO -> CS(=O)c1ccccc1C(N)=O + O                       -52.2          -50.5                                37.0
CSc1ccccc1C(N)=O + ClCl -> NC(=O)c1ccccc1SCCl + Cl                      -26.6          -26.3                                19.3
CSc1ccccc1C1CC1 + ClCl -> CSc1cc(Cl)ccc1C1CC1 + Cl                      -29.3          -28.8                                21.1
CSc1ccccc1C1CC1 + O[N+](=O)[O-] -> CSc1cccc([N+](=O)[O-])c1C1CC1 + O    -26.6          -25.0                                18.3
CSc1ccccc1C1CC1 + ClCl -> CSc1cccc(Cl)c1C1CC1 + Cl                      -28.9          -27.9                                20.4
CSc1ccccc1C1CC1 + OO -> CS(=O)c1ccccc1C1CC1 + O                         -51.5          -49.8                                36.5
CSc1ccccc1C1CC1 + [H][H] -> CSc1ccccc1C(C)C                             -36.3          -28.5                                20.9
CSc1ccccc1C1CC1 + O[N+](=O)[O-] -> CSc1ccc([N+](=O)[O-])cc1C1CC1 + O    -29.5          -28.5                                20.9
CSc1ccccc1C1CC1 + ClCl -> CSc1ccccc1C1CC1Cl + Cl                        -28.2          -27.5                                20.2
CSc1ccccc1C1CC1 + ClCl -> ClCSc1ccccc1C1CC1 + Cl                        -27.4          -26.6                                19.5
CSc1ccccc1C=O + OO -> CSc1ccccc1C(=O)O + O                              -85.4          -83.2                                61.0
CSc1ccccc1C=O + CN -> CN=Cc1ccccc1SC + O                                -6.4           -4.9                                 3.6
CSc1ccccc1C=O + [H][H] -> CSc1ccccc1CO                                  -17.0          -7.7                                 5.7
CSc1ccccc1C=O + O -> CSc1ccccc1C(O)O                                    -5.9           6.4                                  -4.7
CSc1ccccc1C=O + ClCl -> O=Cc1ccccc1SCCl + Cl                            -27.4          -26.2                                19.2
CSc1ccccc1C=O + C -> C=O + CSc1ccccc1C                                  10.6           9.1                                  -6.7
CSc1ccccc1C=O + CO -> COC(O)c1ccccc1SC                                  -10.9          2.6                                  -1.9
CSc1ccccc1C=O + O[N+](=O)[O-] -> CSc1cc([N+](=O)[O-])ccc1C=O + O        -30.3          -28.6                                21.0
CSc1ccccc1CN + ClCl -> CSc1ccc(Cl)cc1CN + Cl                            -29.4          -28.9                                21.2
CSc1ccccc1CN + ClCl -> NCc1ccccc1SCCl + Cl                              -27.1          -26.2                                19.2
CSc1ccccc1CN + ClCl -> CSc1ccccc1C(N)Cl + Cl                            -33.8          -32.9                                24.1
CSc1ccccc1CN + O[N+](=O)[O-] -> CSc1c(CN)cccc1[N+](=O)[O-] + O          -26.0          -24.3                                17.8
CSc1ccccc1CN + ClCl -> CSc1c(Cl)cccc1CN + Cl                            -28.4          -27.7                                20.3
CSc1ccccc1CN + C -> CN + CSc1ccccc1C                                    4.6            2.2                                  -1.6
CSc1ccccc1CN + O[N+](=O)[O-] -> CSc1cc([N+](=O)[O-])ccc1CN + O          -30.0          -28.6                                21.0
CSc1ccccc1CN + OO -> CS(=O)c1ccccc1CN + O                               -51.7          -49.7                                36.5
CSc1ccccc1CO + ClCl -> CSc1c(Cl)cccc1CO + Cl                            -28.0          -27.4                                20.1
CSc1ccccc1CO + ClCl -> OCc1ccccc1SCCl + Cl                              -26.9          -26.3                                19.3
CSc1ccccc1CO + OO -> CS(=O)c1ccccc1CO + O                               -52.6          -50.4                                36.9
CSc1ccccc1CO + O[N+](=O)[O-] -> CSc1cccc([N+](=O)[O-])c1CO + O          -28.2          -26.4                                19.3
CSc1ccccc1CO + C -> CO + CSc1ccccc1C                                    6.0            3.1                                  -2.2
CSc1ccccc1CO + O[N+](=O)[O-] -> CSc1c(CO)cccc1[N+](=O)[O-] + O          -25.4          -24.0                                17.6
CSc1ccccc1CO -> CSc1ccccc1C=O + [H][H]                                  17.0           7.7                                  -5.7
CSc1ccccc1CO + ClCl -> CSc1ccccc1C(O)Cl + Cl                            -33.4          -32.6                                23.9
CSc1ccccc1Cl + ClCl -> CSc1ccc(Cl)cc1Cl + Cl                            -28.6          -28.2                                20.7
CSc1ccccc1Cl + O[N+](=O)[O-] -> CSc1cccc([N+](=O)[O-])c1Cl + O          -22.8          -21.6                                15.8
CSc1ccccc1Cl + ClCl -> ClCSc1ccccc1Cl + Cl                              -27.3          -26.5                                19.4
CSc1ccccc1Cl + O[N+](=O)[O-] -> CSc1cc([N+](=O)[O-])ccc1Cl + O          -29.1          -27.8                                20.4
CSc1ccccc1Cl + OO -> CS(=O)c1ccccc1Cl + O                               -51.9          -50.2                                36.8
CSc1ccccc1Cl + ClCl -> CSc1c(Cl)cccc1Cl + Cl                            -26.7          -26.2                                19.2